Enthalpies of isomers (calculated, isolated molecules, 298.15 K)

C15H14N6O3 (±1 kcal/mol):

isomer: enthalpy above the lowest of these (kcal/mol)
- O=C(OCNc1ccc2[nH]nnc2c1)[C@H]1OCCc2nccnc21: 0.0
- O=C(N[C@H]1CCCc2cc3nnccc3cc21)[C@@H](O)c1nnon1: 38.7
- O=C(Nc1cncnc1[N+](=O)[O-])N[C@H]1C[C@H]2c3ccncc3[C@H]2C1: 50.5

C13H17NO (±0.2 kcal/mol):

- C=CC/C(Cc1ccc(OC)cc1)=N\C: 0.0
- C=CC/C(Cc1ccc(OC)cc1)=N/C: 0.4

C8H17N3S (±0.2 kcal/mol):

- NN[C@H]1SCN[C@@H]2CCCC[C@H]21: 0.0
- NN[C@H]1SCN[C@H]2CCCC[C@@H]12: 2.1
- NN[C@H]1SCN[C@H]2CCCC[C@H]12: 2.9
- NN[C@H]1SCN[C@@H]2CCCC[C@@H]21: 3.9

C10H16O3 (±0.2 kcal/mol):

- CC(C)[C@H]1CC[C@H](CC(=O)O)C1=O: 0.0
- CC(C)[C@H]1CC[C@@H](CC(=O)O)C1=O: 0.8

C12H16S (±0.2 kcal/mol):

- CC(C)/C(=C/c1cccs1)C1CC1: 0.0
- CC(C)/C(=C\c1cccs1)C1CC1: 0.1

C8H17BN6O3 (±0.8 kcal/mol):

- C[C@](CCN)([C@H](B(O)O)C(N)=O)n1cc(N)nn1: 0.0
- CC(=O)NCN(c1nn[nH]n1)C(C)(C)CB(O)O: 15.3

C10H19ClOSi (±0.6 kcal/mol):

- C=C[C@H](CCl)OC/C=C/[Si](C)(C)C: 0.0
- C=C[C@H](OC/C=C/CCl)[Si](C)(C)C: 3.1

C15H19ClFN3OS (±0.3 kcal/mol):

- O=C(N[C@H]1C[C@H](F)C[C@H]1Cl)N1CS[C@H](Cc2ccncc2)C1: 0.0
- O=C(N[C@H]1C[C@H](F)C[C@H]1Cl)N1CS[C@@H](Cc2ccncc2)C1: 1.7
- O=C(N[C@H]1C[C@H](F)C[C@@H]1Cl)N1CS[C@@H](Cc2ccncc2)C1: 2.3
- O=C(N[C@H]1C[C@H](F)C[C@@H]1Cl)N1CS[C@H](Cc2ccncc2)C1: 3.2